**Bonds broken and formed, computed (gas phase, 298.15 K, bond dissociation enthalpies in kJ/mol, ±2 kJ/mol)**

CSC1NCCCS1 + CCl (chloromethane) -> CSC (dimethyl sulfide) + ClC1NCCCS1: ΔH -12.2 kJ/mol
  broken: S-C in CSC1NCCCS1 262.7, C-Cl in CCl (chloromethane) 349.7
  formed: S-C in CSC (dimethyl sulfide) 304.5, C-Cl in ClC1NCCCS1 320.1